Effects of one substituent (computed, isolated molecules, 298.15 K, ±0.5 kcal/mol):

**Bond dissociation enthalpy**

substituent: molecule | product | bond dissociation enthalpy (kcal/mol)
- phenyl: C(=CCc1ccco1)=Cc1ccccc1 | [C](=C=Cc1ccccc1)Cc1ccco1 + [H] | 82.5
- bromo: BrC=C=CCc1ccco1 | BrC=C=[C]Cc1ccco1 + [H] | 87.3
- methyl: CC=C=CCc1ccco1 | CC=C=[C]Cc1ccco1 + [H] | 88.3
- H: C=C=CCc1ccco1 | C=C=[C]Cc1ccco1 + [H] | 88.9
- methoxymethyl: COCC=C=CCc1ccco1 | COCC=C=[C]Cc1ccco1 + [H] | 89.0

- methylthio: CSc1cccc(OCCN)c1 | CSc1[c]ccc(OCCN)c1 + [H] | 112.2
- isopropyl: CC(C)c1cccc(OCCN)c1 | CC(C)c1[c]ccc(OCCN)c1 + [H] | 113.0
- methyl: Cc1cccc(OCCN)c1 | Cc1[c]ccc(OCCN)c1 + [H] | 113.5
- bromo: NCCOc1cccc(Br)c1 | NCCOc1cc[c]c(Br)c1 + [H] | 115.0
- methylsulfonyl: CS(=O)(=O)c1cccc(OCCN)c1 | CS(=O)(=O)c1[c]ccc(OCCN)c1 + [H] | 115.4

**Imine formation with methylamine with CN**

substituent: molecule | product | reaction enthalpy (kcal/mol)
- cyano: N#CCC(=O)CBr | CN=C(CBr)CC#N + O | -3.2
- hydroxy: O=C(CO)CBr | CN=C(CO)CBr + O | -2.9
- hydroxymethyl: O=C(CBr)CCO | CN=C(CBr)CCO + O | -2.5
- fluoro: O=C(CF)CBr | CN=C(CF)CBr + O | -2.3
- carbamoyl: NC(=O)CC(=O)CBr | CN=C(CBr)CC(N)=O + O | -2.0